**Calculated electron affinities of radicals (isolated molecules, 298.15 K, ±2 kJ/mol)**

radical: anion | electron affinity (kJ/mol)
Cc1ccc(C([O])CN(C)C)cc1: Cc1ccc(C([O-])CN(C)C)cc1 | 203.5
CC#CC(C)([O])O: CC#CC(C)([O-])O | 258.2
[CH2]C(=O)CC=CC(=O)CS: [CH2-]C(=O)CC=CC(=O)CS | 244.8
CC(=O)[CH]C=CC(=O)CS: CC(=O)[CH-]C=CC(=O)CS | 264.3
CC(=O)CC=CC(=O)[CH]S: CC(=O)CC=CC(=O)[CH-]S | 189.7
CC(=O)CC=CC(=O)C[S]: CC(=O)CC=CC(=O)C[S-] | 260.3